Relaxed molecules, calculated positions (Å). Atoms in no particular order

| atom | x (Å) | y (Å) | z (Å) |
| --- | --- | --- | --- |
| H1 | -2.149 | -0.884 | 2.947 |
| O2 | 0.346 | -1.317 | -1.583 |
| H3 | 1.962 | 3.368 | -2.051 |
| C4 | 0.665 | 1.996 | -1.116 |
| C5 | 0.236 | -1.723 | -0.231 |
| H6 | -1.969 | -2.989 | 1.784 |
| H7 | -1.593 | -0.657 | 0.003 |
| C8 | -0.058 | 0.504 | 0.983 |
| H9 | 1.215 | 2.201 | -3.142 |
| C10 | 1.047 | 2.818 | -2.261 |
| H11 | 0.822 | 0.320 | 1.605 |
| C12 | 0.343 | 1.326 | -0.165 |
| C13 | -0.696 | -0.845 | 0.602 |
| H14 | 0.575 | -0.383 | -1.585 |
| H15 | -0.753 | 1.084 | 1.593 |
| Si16 | -1.255 | -1.751 | 2.153 |
| H17 | 0.263 | 3.536 | -2.496 |
| H18 | 1.224 | -1.754 | 0.247 |
| H19 | -0.138 | -2.747 | -0.269 |
| H20 | -0.083 | -2.102 | 2.983 |

SMILES: CC#CC[C@H]([SiH3])CO

---

| atom | x (Å) | y (Å) | z (Å) |
| --- | --- | --- | --- |
| S1 | 1.416 | 0.186 | 1.409 |
| F2 | -2.344 | 0.150 | 0.673 |
| H3 | -0.716 | 0.936 | 2.170 |
| H4 | 2.526 | -0.407 | -0.863 |
| H5 | -0.322 | -0.700 | 2.788 |
| O6 | -0.581 | 0.909 | -3.049 |
| C7 | -1.890 | 0.037 | -0.602 |
| H8 | 0.483 | 0.736 | 3.476 |
| H9 | 1.730 | -1.965 | -1.186 |
| C10 | -0.014 | 0.367 | -2.148 |
| F11 | -2.065 | -1.263 | -0.963 |
| C12 | -0.426 | 0.395 | -0.682 |
| C13 | 0.062 | 0.296 | 2.575 |
| C14 | 1.575 | -0.897 | -1.069 |
| H15 | -0.278 | 1.418 | -0.322 |
| H16 | -2.502 | 0.658 | -1.251 |
| H17 | 0.021 | -1.469 | 0.366 |
| O18 | 1.721 | 1.571 | 0.977 |
| C19 | 0.523 | -0.571 | 0.011 |
| O20 | 1.085 | -0.388 | -2.311 |

SMILES: C[S@](=O)[C@@H]1COC(=O)[C@H]1C(F)F

---

| atom | x (Å) | y (Å) | z (Å) |
| --- | --- | --- | --- |
| H1 | 3.543 | -0.666 | -3.317 |
| H2 | -4.220 | 1.620 | 0.209 |
| C3 | 0.430 | -0.874 | -1.990 |
| C4 | 0.704 | -1.627 | -0.848 |
| H5 | 1.665 | 1.019 | 2.473 |
| H6 | -1.135 | -1.343 | 2.072 |
| C7 | 2.020 | -2.025 | -0.611 |
| C8 | -2.120 | 1.782 | -0.014 |
| C9 | -0.352 | -1.050 | 1.370 |
| H10 | -0.274 | -2.993 | 0.469 |
| C11 | -0.544 | 0.417 | 1.026 |
| C12 | 2.753 | -0.932 | -2.630 |
| O13 | -1.829 | 0.538 | 0.417 |
| C14 | -3.504 | 1.846 | -0.580 |
| H15 | 0.920 | 2.108 | 3.680 |
| H16 | 1.216 | 0.055 | -3.757 |
| H17 | -1.356 | -1.874 | -0.343 |
| O18 | -1.344 | 2.699 | 0.063 |
| C19 | 3.038 | -1.684 | -1.494 |
| H20 | 1.115 | 2.616 | 1.986 |
| H21 | 4.051 | -2.007 | -1.299 |
| C22 | 0.900 | 1.775 | 2.647 |
| H23 | 0.608 | -1.160 | 1.879 |
| H24 | 2.247 | -2.617 | 0.267 |
| H25 | -0.587 | -0.558 | -2.184 |
| H26 | -3.622 | 1.099 | -1.362 |
| C27 | -0.382 | -1.960 | 0.137 |
| O28 | -1.449 | 1.471 | 2.965 |
| C29 | -0.466 | 1.260 | 2.295 |
| H30 | 0.218 | 0.756 | 0.322 |
| C31 | 1.446 | -0.529 | -2.876 |
| H32 | -3.687 | 2.839 | -0.975 |

SMILES: CC(=O)O[C@H](CCc1ccccc1)C(C)=O

---

| atom | x (Å) | y (Å) | z (Å) |
| --- | --- | --- | --- |
| H1 | 2.417 | -2.262 | -0.470 |
| H2 | 0.770 | -2.042 | 0.933 |
| H3 | 0.215 | 1.014 | -1.173 |
| H4 | -1.686 | -0.188 | -1.169 |
| C5 | 1.032 | 0.397 | -1.542 |
| H6 | 0.793 | 0.107 | -2.568 |
| C7 | -0.839 | -0.597 | 0.775 |
| H8 | -0.431 | -0.889 | 2.872 |
| N9 | -3.255 | 0.531 | 1.719 |
| H10 | 2.260 | 2.757 | -2.160 |
| Si11 | 2.603 | 1.443 | -1.581 |
| C12 | -2.982 | 0.438 | 0.416 |
| C13 | 1.190 | -0.811 | -0.690 |
| O14 | 2.332 | -1.484 | -1.027 |
| C15 | -1.134 | -0.520 | 2.139 |
| H16 | -3.742 | 0.815 | -0.258 |
| C17 | 0.418 | -1.208 | 0.335 |
| H18 | -2.562 | 0.116 | 3.608 |
| H19 | 3.651 | 0.819 | -2.406 |
| H20 | 3.098 | 1.634 | -0.205 |
| C21 | -2.331 | 0.046 | 2.552 |
| C22 | -1.815 | -0.112 | -0.099 |

SMILES: O/C(=C/c1ccncc1)C[SiH3]